**Calculated tautomeric equilibria (isolated molecules, 298.15 K, from a machine-learned potential, ±2 kJ/mol)**

{"tautomer_a": "COC(=O)CC=NCSC", "tautomer_b": "COC(=O)C=CNCSC", "delta_h_a_to_b_kj_per_mol": -29, "delta_g_a_to_b_kj_per_mol": -25}
{"tautomer_a": "COC(=O)CC=NCSC", "tautomer_b": "COC(O)=CC=NCSC", "delta_h_a_to_b_kj_per_mol": 38, "delta_g_a_to_b_kj_per_mol": 44}
{"tautomer_a": "COC(=O)CC=NC[N+](=O)[O-]", "tautomer_b": "COC(=O)C=CNC[N+](=O)[O-]", "delta_h_a_to_b_kj_per_mol": -36, "delta_g_a_to_b_kj_per_mol": -32}
{"tautomer_a": "COC(=O)CC=NC[N+](=O)[O-]", "tautomer_b": "COC(=O)CC=NC=[N+]([O-])O", "delta_h_a_to_b_kj_per_mol": 32, "delta_g_a_to_b_kj_per_mol": 35}
{"tautomer_a": "COC(=O)CC=NC[N+](=O)[O-]", "tautomer_b": "COC(O)=CC=NC=[N+]([O-])O", "delta_h_a_to_b_kj_per_mol": 64, "delta_g_a_to_b_kj_per_mol": 71}
{"tautomer_a": "COC(=O)CC=NC[N+](=O)[O-]", "tautomer_b": "COC(=O)C=CNC=[N+]([O-])O", "delta_h_a_to_b_kj_per_mol": 7, "delta_g_a_to_b_kj_per_mol": 9}
{"tautomer_a": "COC(=O)CN=CCBr", "tautomer_b": "COC(O)=CN=CCBr", "delta_h_a_to_b_kj_per_mol": 64, "delta_g_a_to_b_kj_per_mol": 68}
{"tautomer_a": "COC(=O)CN=CCC(=O)O", "tautomer_b": "COC(O)=CN=CCC(=O)O", "delta_h_a_to_b_kj_per_mol": 69, "delta_g_a_to_b_kj_per_mol": 70}
{"tautomer_a": "COC(=O)CN=CCC(=O)O", "tautomer_b": "COC(=O)CNC=CC(=O)O", "delta_h_a_to_b_kj_per_mol": -26, "delta_g_a_to_b_kj_per_mol": -25}
{"tautomer_a": "COC(=O)CN=CCC(=O)O", "tautomer_b": "COC(O)=CNC=CC(=O)O", "delta_h_a_to_b_kj_per_mol": 70, "delta_g_a_to_b_kj_per_mol": 71}
{"tautomer_a": "COC(=O)CN=CCC(=O)O", "tautomer_b": "COC(=O)CN=CC=C(O)O", "delta_h_a_to_b_kj_per_mol": 30, "delta_g_a_to_b_kj_per_mol": 33}